# Conformers, computed (gas phase, atoms numbered as in the SMILES, hydrogens last, from a machine-learned potential, ±0.004 eV)

## CCc1cccc(O)c1Cc1c(Cl)cnn1[Si](C)(C)C

conformer	shape	ΔE (eV)
1	C1-C2-C3-C4 -78°; C6-C7-O8-H29 -1°; C7-C9-C10-C11 131°; C9-C10-C11-C12 121°; N15-N16-Si17-C18 131°	0.000
2	C1-C2-C3-C4 14°; C6-C7-O8-H29 -1°; C7-C9-C10-C11 135°; C9-C10-C11-C12 123°; N15-N16-Si17-C18 14°	0.051
3	C1-C2-C3-C4 102°; C6-C7-O8-H29 0°; C7-C9-C10-C11 138°; C9-C10-C11-C12 126°; N15-N16-Si17-C18 132°	0.057
4	C1-C2-C3-C4 -97°; C6-C7-O8-H29 -2°; C7-C9-C10-C11 -68°; C9-C10-C11-C12 -44°; N15-N16-Si17-C18 -4°	0.097
5	C1-C2-C3-C4 -73°; C6-C7-O8-H29 3°; C7-C9-C10-C11 111°; C9-C10-C11-C12 -36°; N15-N16-Si17-C18 -5°	0.102

## NC(=O)[C@@H](O)[C@@H](O)Cc1ccncc1

conformer	shape	ΔE (eV)
1	H15-N1-C2-O3 -169°; N1-C2-C4-O5 -177°; C2-C4-O5-H18 -5°; C2-C4-C6-O7 68°; C4-C6-O7-H20 175°; hydrogen bond N1-H···O7 2.03 Å; hydrogen bond O5-H···O3 1.91 Å	0.000
2	H15-N1-C2-O3 176°; N1-C2-C4-O5 11°; C2-C4-O5-H18 -155°; C2-C4-C6-O7 68°; C4-C6-O7-H20 -50°; hydrogen bond O7-H···O3 1.91 Å	0.025
3	H15-N1-C2-O3 -5°; N1-C2-C4-O5 -177°; C2-C4-O5-H18 -5°; C2-C4-C6-O7 68°; C4-C6-O7-H20 179°; hydrogen bond N1-H···O7 2.05 Å; hydrogen bond O5-H···O3 1.90 Å	0.059

## O[C@@H](c1ccccc1)C1(/C=C/c2ccncn2)CCC1

conformer	shape	ΔE (eV)
1	H21-O1-C2-C3 52°; O1-C2-C3-C4 36°; O1-C2-C9-C10 173°; C2-C9-C10-C11 123°; C10-C11-C12-C13 179°	0.000
2	H21-O1-C2-C3 51°; O1-C2-C3-C4 -140°; O1-C2-C9-C10 -60°; C2-C9-C10-C11 -114°; C10-C11-C12-C13 -179°	0.007
3	H21-O1-C2-C3 54°; O1-C2-C3-C4 -151°; O1-C2-C9-C10 174°; C2-C9-C10-C11 112°; C10-C11-C12-C13 179°	0.027
4	H21-O1-C2-C3 53°; O1-C2-C3-C4 41°; O1-C2-C9-C10 -176°; C2-C9-C10-C11 -109°; C10-C11-C12-C13 -9°	0.036
5	H21-O1-C2-C3 51°; O1-C2-C3-C4 35°; O1-C2-C9-C10 -68°; C2-C9-C10-C11 95°; C10-C11-C12-C13 178°	0.044

## O[C@@H](c1ccccc1)C1(/C=C\c2ccncn2)CCC1

conformer	shape	ΔE (eV)
1	H21-O1-C2-C3 -135°; O1-C2-C3-C4 38°; O1-C2-C9-C10 -66°; C2-C9-C10-C11 100°; C10-C11-C12-C13 150°; hydrogen bond O1-H···N17 1.87 Å	0.000
2	H21-O1-C2-C3 -124°; O1-C2-C3-C4 -151°; O1-C2-C9-C10 -71°; C2-C9-C10-C11 96°; C10-C11-C12-C13 151°; hydrogen bond O1-H···N17 1.84 Å	0.056
3	H21-O1-C2-C3 60°; O1-C2-C3-C4 30°; O1-C2-C9-C10 60°; C2-C9-C10-C11 90°; C10-C11-C12-C13 157°	0.148
4	H21-O1-C2-C3 58°; O1-C2-C3-C4 -146°; O1-C2-C9-C10 -179°; C2-C9-C10-C11 -81°; C10-C11-C12-C13 -162°	0.163